Calculated geometry of C[C@H]1CC[C@@H]1[C@H](C)/C(=C\Br)c1cc2c([nH]1)C[C@H]2NN, C15H22BrN3 (isolated molecules, Å, at the energy minimum)

Rotational constants (GHz): 0.358, 0.159, 0.123

41
C[C@H]1CC[C@@H]1[C@H](C)/C(=C\Br)c1cc2c([nH]1)C[C@H]2NN C15H22BrN3
N 0.81 -3.83 -4.85
C 0.06 -2.05 -1.18
H 2.06 -2.92 -1.59
C 2.01 1.65 3.37
C 0.47 2.70 0.40
C 1.00 -3.01 -1.87
C -1.20 0.07 2.84
C -1.14 1.08 1.69
C -1.13 -0.31 -0.49
H -0.84 0.54 3.76
H 0.70 2.45 -0.64
N -0.07 -2.88 -4.25
H 2.72 1.05 2.79
H 0.79 -4.72 -4.36
C 1.61 3.21 1.30
H -1.70 1.96 2.01
C 0.60 -2.19 -3.19
H -0.38 -1.75 0.88
H 0.50 -3.99 -5.80
H -3.57 0.54 -0.79
H -0.90 -3.33 -3.88
H 1.69 4.28 1.46
H 0.71 -4.06 -1.89
N -0.41 -1.43 -0.06
H -0.55 -0.79 2.66
C -3.08 0.93 0.08
H 1.46 -1.67 -3.61
H -0.39 3.36 0.42
C 0.28 1.52 1.38
C -0.30 -1.35 -2.29
Br -4.15 2.16 1.03
C -1.05 -0.22 -1.88
H 2.58 2.37 3.96
H 1.50 0.98 4.06
H -1.48 0.58 -2.45
C -1.84 0.57 0.44
C 1.04 2.35 2.45
H 2.58 2.82 0.97
H 0.32 2.94 3.02
H -2.21 -0.28 3.00
H 0.89 0.67 1.07